Calculated proton affinities (isolated molecules, 298.15 K, ±0.6 kcal/mol):

CS(=O)(=O)C1CC(CO)CCC1Cl

ion formed	atom	proton affinity (kcal/mol)
CS(=O)(=[OH+])C1CC(CO)CCC1Cl	O	204.0

CS(=O)(=O)C1CCC(Cl)CC1N

ion formed	atom	proton affinity (kcal/mol)
CS(=O)(=O)C1CCC(Cl)CC1[NH3+]	N	226.2

CS(=O)(=O)C1CCC(F)C(C=O)C1

ion formed	atom	proton affinity (kcal/mol)
CS(=O)(=[OH+])C1CCC(F)C(C=O)C1	O	201.2

CS(=O)(=O)C1CCC(O)CC1C(=O)O

ion formed	atom	proton affinity (kcal/mol)
CS(=O)(=[OH+])C1CCC(O)CC1C(=O)O	O	206.3